# Computed dissociation curves of C/C=C/C=C/N and hydrogen sulfide (S), N···S (gas phase, molecules kept rigid in the shapes that they have in contact, zero with the same shapes far apart, ±0.4 kJ/mol)

distance (Å): interaction energy (kJ/mol)
3.23: -8.2
3.43: -15.1
3.63: -16.8
3.83: -15.9
4.03: -14.1
4.33: -11.1
4.63: -8.5
5.13: -5.4
5.63: -3.5
6.63: -1.6
7.63: -0.9
9.63: -0.3